Calculated reaction enthalpies from bond strengths (isolated molecules, 298.15 K, bond dissociation enthalpies in kJ/mol, ±2 kJ/mol)

COc1ccc(CCC(=O)O)cc1 + O (water) -> COc1ccc(CO)cc1 + CC(=O)O (acetic acid)
Broken: C-C in COc1ccc(CCC(=O)O)cc1 309, O-H in O (water) 496
Formed: C-O in COc1ccc(CO)cc1 339, C-H in CC(=O)O (acetic acid) 413
ΔH = 805 - 752 = 53 kJ/mol

CP(C)CCC(=O)O + BrBr (bromine) -> CP(C)CBr + O=C(O)CBr
Broken: C-C in CP(C)CCC(=O)O 338, Br-Br in BrBr (bromine) 192
Formed: C-Br in CP(C)CBr 279, C-Br in O=C(O)CBr 260
ΔH = 530 - 539 = -9 kJ/mol